# Bond dissociation enthalpies (computed, gas phase, 298.15 K, some bonds left out, ±1.8 kJ/mol)

## CC(=O)NC(C)N

| bond | radicals formed | bond dissociation enthalpy (kJ/mol) |
| --- | --- | --- |
| N-H | CC(=O)[N]C(C)N + [H] | 450.3 |
| N-H | CC(=O)NC(C)[NH] + [H] | 420.9 |
| C-H | [CH2]C(=O)NC(C)N + [H] | 411.7 |
| C-N | C[C]=O + CC([NH])N | 402.6 |
| C-N | CC([NH])=O + C[CH]N | 385.1 |
| C-H | C[C](N)NC(C)=O + [H] | 383.1 |
| C-C | [CH3] + CC(N)N[C]=O | 363.6 |
| C-C | CC(=O)N[CH]N + [CH3] | 353.2 |
| C-N | C[CH]NC(C)=O + [NH2] | 347.8 |

## CC(=O)NCC(N)CF

| bond | radicals formed | bond dissociation enthalpy (kJ/mol) |
| --- | --- | --- |
| C-F | [CH2]C(N)CNC(C)=O + [F] | 474.5 |
| N-H | CC(=O)[N]CC(N)CF + [H] | 452.1 |
| N-H | CC(=O)NCC([NH])CF + [H] | 421.7 |
| C-H | CC(=O)NCC(N)[CH]F + [H] | 421.1 |
| C-H | [CH2]C(=O)NCC(N)CF + [H] | 411.7 |
| C-N | CC([NH])=O + [CH2]C(N)CF | 406.7 |
| C-N | C[C]=O + [NH]CC(N)CF | 405.5 |
| C-H | CC(=O)N[CH]C(N)CF + [H] | 385.4 |
| C-N | CC(=O)NC[CH]CF + [NH2] | 373.0 |
| C-H | CC(=O)NC[C](N)CF + [H] | 371.8 |
| C-C | [CH3] + NC(CF)CN[C]=O | 371.3 |
| C-C | CC(=O)NC[CH]N + [CH2]F | 354.4 |
| C-C | [CH2]NC(C)=O + N[CH]CF | 322.0 |

## CC(=O)NCCN

| bond | radicals formed | bond dissociation enthalpy (kJ/mol) |
| --- | --- | --- |
| N-H | CC(=O)[N]CCN + [H] | 450.0 |
| N-H | CC(=O)NCC[NH] + [H] | 418.0 |
| C-H | [CH2]C(=O)NCCN + [H] | 412.2 |
| C-N | CC([NH])=O + [CH2]CN | 408.6 |
| C-N | C[C]=O + [NH]CCN | 405.0 |
| C-H | CC(=O)N[CH]CN + [H] | 386.2 |
| C-H | CC(=O)NC[CH]N + [H] | 382.1 |
| C-C | [CH3] + NCCN[C]=O | 368.5 |
| C-N | [CH2]CNC(C)=O + [NH2] | 367.9 |
| C-C | [CH2]NC(C)=O + [CH2]N | 325.6 |